**Reaction energies (computed, isolated molecules, 298.15 K, ±0.8 kcal/mol)**

reaction,heat of reaction (kcal/mol)
FC(F)(F)c1cccc(CCc2ccccc2)c1 + C → CCc1cccc(C(F)(F)F)c1 + Cc1ccccc1,4.1
FCCc1cccc(Br)c1 + C → CCF + Cc1cccc(Br)c1,1.9
FCCc1cccc(F)c1 + O[N+](=O)[O-] → O=[N+]([O-])c1cc(F)cc(CCF)c1 + O,-29.1
Fc1cccc(CCC(F)(F)F)c1 + ClCl → Fc1cccc(C(Cl)CC(F)(F)F)c1 + Cl,-26.7
Fc1cccc(CCCc2ccccc2)c1 + O[N+](=O)[O-] → O=[N+]([O-])c1cc(F)cc(CCCc2ccccc2)c1 + O,-29.9
Fc1cccc(CCS)c1 + ClCl → Fc1cccc(CC(S)Cl)c1 + Cl,-27.9
N#CCCc1cccc(Br)c1 + ClCl → N#CCCc1ccc(Cl)c(Br)c1 + Cl,-27.0
N#CCCc1cccc(C(F)(F)F)c1 + ClCl → N#CCC(Cl)c1cccc(C(F)(F)F)c1 + Cl,-27.4